# Electron affinities of radicals, calculated (gas phase, 298.15 K, from a machine-learned potential, ±2 kJ/mol)

radical,anion,electron affinity (kJ/mol)
[O]CCc1ncccn1,[O-]CCc1ncccn1,193.2
[O]Cc1nccc(C(F)(F)F)n1,[O-]Cc1nccc(C(F)(F)F)n1,230.3
[O]Cc1ccnc(S)n1,[O-]Cc1ccnc(S)n1,248.0
OCc1ccnc([S])n1,OCc1ccnc([S-])n1,293.2
[O]B(O)c1ncccn1,[O-]B(O)c1ncccn1,303.3
[O]B(O)c1nccc(Cc2ccccc2)n1,[O-]B(O)c1nccc(Cc2ccccc2)n1,308.6
[O]B(O)c1nccc(-c2ccc(Cl)cc2)n1,[O-]B(O)c1nccc(-c2ccc(Cl)cc2)n1,316.8
[O]B(O)c1ccncn1,[O-]B(O)c1ccncn1,334.2